Distorted molecules: calculated positions (Å) and forces (eV/Å, ±0.009); atoms in the order of the SMILES, hydrogens last

**O=C(O)Cc1cccc(OO)c1**

Energy above the relaxed shape: 0.157 eV

{"atoms": ["O", "C", "O", "C", "C", "C", "C", "C", "C", "O", "O", "C", "H", "H", "H", "H", "H", "H", "H", "H"],
 "positions": [[1.173, 1.887, 1.463], [0.107, 1.674, 1.97], [-0.34, 2.364, 3.041], [-0.897, 0.624, 1.558], [-0.642, 0.038, 0.201], [-1.54, 0.255, -0.835], [-1.299, -0.294, -2.094], [-0.164, -1.05, -2.325], [0.732, -1.255, -1.276], [1.829, -2.012, -1.619], [2.701, -2.186, -0.487], [0.506, -0.728, -0.017], [0.356, 2.993, 3.267], [-1.889, 1.067, 1.616], [-0.857, -0.225, 2.408], [-2.428, 0.846, -0.664], [-2.0, -0.128, -2.898], [0.042, -1.484, -3.293], [3.402, -1.562, -0.715], [1.212, -0.901, 0.777]],
 "forces": [[0.056, 0.008, -0.043], [-0.074, -0.113, 0.106], [0.005, 0.021, 0.007], [0.12, -1.641, 1.603], [0.036, -0.059, 0.086], [-0.027, -0.002, -0.018], [0.034, 0.003, 0.039], [-0.017, -0.008, -0.025], [0.032, 0.002, 0.038], [-0.012, 0.0, -0.006], [-0.012, -0.002, -0.001], [-0.016, -0.004, -0.057], [-0.011, -0.007, -0.005], [-0.024, -0.063, 0.067], [-0.083, 1.846, -1.809], [-0.006, 0.004, 0.006], [-0.019, 0.006, -0.021], [0.0, 0.007, 0.015], [0.008, 0.008, 0.001], [0.011, -0.005, 0.017]]}

**COCOCOCCl**

Energy above the relaxed shape: 2.744 eV

{"atoms": ["C", "O", "C", "O", "C", "O", "C", "Cl", "H", "H", "H", "H", "H", "H", "H", "H", "H"],
 "positions": [[-1.275, -2.451, 0.235], [-0.5, -1.712, 1.077], [-0.804, -0.419, 1.01], [-0.44, 0.12, -0.306], [0.937, 0.307, -0.61], [1.652, 1.217, 0.099], [1.242, 2.638, -0.282], [1.736, 3.096, -1.742], [-1.307, -2.168, -0.883], [-2.371, -2.361, 0.629], [-0.938, -3.559, 0.139], [-0.029, -0.03, 1.817], [-1.779, -0.189, 1.033], [1.029, 0.482, -1.68], [1.485, -0.718, -0.356], [1.415, 3.269, 0.394], [0.014, 2.699, -0.207]],
 "forces": [[-2.851, -2.797, -2.29], [1.053, -1.917, 0.151], [7.074, 2.002, -0.052], [0.055, 1.043, 0.356], [0.665, -4.259, 0.443], [-0.5, 3.808, 0.431], [-6.589, -7.407, -0.662], [1.587, 1.114, -3.949], [0.311, 0.338, 1.764], [1.588, -0.634, -0.874], [-0.538, 1.89, 0.945], [-2.262, 0.284, -1.394], [-3.636, 0.844, 0.79], [-0.464, 0.035, -0.103], [-0.974, 1.944, -0.63], [2.766, 4.423, 5.673], [2.715, -0.713, -0.599]]}

**C=C[C@H](F)N/C=C\Oc1ccccc1**

Energy above the relaxed shape: 1.568 eV

{"atoms": ["C", "C", "C", "F", "N", "C", "C", "O", "C", "C", "C", "C", "C", "C", "H", "H", "H", "H", "H", "H", "H", "H", "H", "H", "H", "H"],
 "positions": [[-4.016, 1.646, -1.036], [-3.838, 0.617, -1.701], [-2.535, 0.091, -2.177], [-2.633, -1.292, -2.063], [-1.382, 0.648, -1.463], [-0.185, 0.403, -2.026], [0.929, 0.337, -1.219], [0.816, 0.676, 0.112], [1.615, -0.041, 1.034], [2.158, -1.174, 0.683], [3.019, -1.885, 1.683], [3.229, -1.383, 2.923], [2.557, -0.11, 3.223], [1.84, 0.555, 2.284], [-4.994, 2.078, -0.774], [-3.247, 2.368, -0.81], [-4.645, -0.082, -1.915], [-2.476, 0.239, -3.214], [-1.533, 0.602, -0.416], [-0.023, 0.192, -3.028], [2.008, 0.318, -1.611], [1.992, -1.753, -0.304], [3.533, -2.789, 1.421], [3.846, -1.862, 3.623], [2.702, 0.295, 4.184], [1.301, 1.475, 2.461]],
 "forces": [[-1.726, 6.903, 3.345], [0.452, -5.856, -2.792], [0.498, 0.577, 1.843], [0.379, -0.589, 0.274], [-4.292, -0.566, 0.166], [3.912, -0.443, 3.722], [0.887, 0.574, -1.623], [0.136, -0.236, 1.015], [-1.619, 2.916, -1.232], [2.956, -6.018, -0.437], [-1.089, 0.937, -1.793], [-1.97, 2.731, -0.518], [1.425, -1.939, -0.293], [-0.994, 0.139, -0.271], [0.294, -0.824, -0.018], [0.523, -0.204, 0.027], [-0.005, 0.286, -0.156], [0.667, 0.525, -1.441], [0.919, 0.035, -1.889], [-0.392, -0.09, -1.747], [-1.878, -0.206, 0.472], [0.151, 1.476, 1.741], [-0.109, -0.34, -0.414], [0.592, -0.449, 0.834], [0.039, 0.542, 0.927], [0.243, 0.119, 0.262]]}